# Conformers, computed (gas phase, atoms numbered as in the SMILES, hydrogens last, from a machine-learned potential, ±0.4 kJ/mol)

## NC(=O)[C@H]1N[C@H]2SN(C(=O)O[C@@H](F)C(=O)O)C[C@H]21

{"conformer": "1", "shape": "H19-N1-C2-O3 169°; N1-C2-C4-N5 13°; S7-N8-C9-O10 0°; N8-C9-O11-C12 177°; C9-O11-C12-F13 -71°; hydrogen bond O16-H···O3 1.75 Å", "energy_above_the_lowest_kj_per_mol": 0.0}
{"conformer": "2", "shape": "H19-N1-C2-O3 169°; N1-C2-C4-N5 4°; S7-N8-C9-O10 -7°; N8-C9-O11-C12 165°; C9-O11-C12-F13 -74°", "energy_above_the_lowest_kj_per_mol": 8.3}
{"conformer": "3", "shape": "H19-N1-C2-O3 162°; N1-C2-C4-N5 1°; S7-N8-C9-O10 -5°; N8-C9-O11-C12 172°; C9-O11-C12-F13 -75°; hydrogen bond N1-H···O15 2.04 Å", "energy_above_the_lowest_kj_per_mol": 12.0}
{"conformer": "4", "shape": "H19-N1-C2-O3 174°; N1-C2-C4-N5 3°; S7-N8-C9-O10 -7°; N8-C9-O11-C12 176°; C9-O11-C12-F13 164°", "energy_above_the_lowest_kj_per_mol": 14.4}
{"conformer": "5", "shape": "H19-N1-C2-O3 176°; N1-C2-C4-N5 3°; S7-N8-C9-O10 -7°; N8-C9-O11-C12 179°; C9-O11-C12-F13 175°", "energy_above_the_lowest_kj_per_mol": 15.7}

## NC(=O)[C@H]1N[C@@H]2SN(C(=O)O[C@H](F)C(=O)O)C[C@H]21

{"conformer": "1", "shape": "H19-N1-C2-O3 178°; N1-C2-C4-N5 -174°; S7-N8-C9-O10 174°; N8-C9-O11-C12 -178°; C9-O11-C12-F13 75°", "energy_above_the_lowest_kj_per_mol": 0.0}
{"conformer": "2", "shape": "H19-N1-C2-O3 6°; N1-C2-C4-N5 -177°; S7-N8-C9-O10 -7°; N8-C9-O11-C12 166°; C9-O11-C12-F13 -152°; hydrogen bond O16-H···O10 1.78 Å", "energy_above_the_lowest_kj_per_mol": 0.5}
{"conformer": "3", "shape": "H19-N1-C2-O3 3°; N1-C2-C4-N5 -176°; S7-N8-C9-O10 176°; N8-C9-O11-C12 -174°; C9-O11-C12-F13 75°", "energy_above_the_lowest_kj_per_mol": 1.2}
{"conformer": "4", "shape": "H19-N1-C2-O3 174°; N1-C2-C4-N5 -176°; S7-N8-C9-O10 175°; N8-C9-O11-C12 -176°; C9-O11-C12-F13 -174°", "energy_above_the_lowest_kj_per_mol": 2.9}
{"conformer": "5", "shape": "H19-N1-C2-O3 4°; N1-C2-C4-N5 -174°; S7-N8-C9-O10 177°; N8-C9-O11-C12 -175°; C9-O11-C12-F13 -170°", "energy_above_the_lowest_kj_per_mol": 3.0}

## NC(=O)[C@H]1N[C@@H]2SN(C(=O)O[C@H](F)C(=O)O)C[C@@H]21

{"conformer": "1", "shape": "H19-N1-C2-O3 0°; N1-C2-C4-N5 6°; S7-N8-C9-O10 -157°; N8-C9-O11-C12 -173°; C9-O11-C12-F13 -175°", "energy_above_the_lowest_kj_per_mol": 0.0}
{"conformer": "2", "shape": "H19-N1-C2-O3 -2°; N1-C2-C4-N5 6°; S7-N8-C9-O10 17°; N8-C9-O11-C12 174°; C9-O11-C12-F13 77°", "energy_above_the_lowest_kj_per_mol": 7.2}
{"conformer": "3", "shape": "H19-N1-C2-O3 175°; N1-C2-C4-N5 6°; S7-N8-C9-O10 -161°; N8-C9-O11-C12 177°; C9-O11-C12-F13 -95°", "energy_above_the_lowest_kj_per_mol": 9.2}
{"conformer": "4", "shape": "H19-N1-C2-O3 175°; N1-C2-C4-N5 7°; S7-N8-C9-O10 -159°; N8-C9-O11-C12 -178°; C9-O11-C12-F13 73°", "energy_above_the_lowest_kj_per_mol": 10.7}
{"conformer": "5", "shape": "H19-N1-C2-O3 1°; N1-C2-C4-N5 5°; S7-N8-C9-O10 14°; N8-C9-O11-C12 -169°; C9-O11-C12-F13 55°; hydrogen bond O16-H···O10 1.74 Å", "energy_above_the_lowest_kj_per_mol": 17.8}